Geometry of O=C(CC1(S[C@H]2NCO[C@H]2OC(F)(F)F)CCC1)n1cccn1, C13H16F3N3O3S (calculated, isolated molecules, Å, at the energy minimum)

39
O=C(CC1(S[C@H]2NCO[C@H]2OC(F)(F)F)CCC1)n1cccn1
O 0.52 1.19 1.73
C 0.26 1.74 0.69
C 1.01 1.55 -0.60
C 1.83 0.27 -0.68
S 0.85 -1.19 -1.17
C -0.32 -1.27 0.18
N -1.48 -0.39 0.02
C -2.42 -0.95 0.95
O -2.14 -2.37 1.07
C -0.98 -2.64 0.36
O -1.29 -3.14 -0.95
C -1.38 -4.47 -1.06
F -2.27 -5.00 -0.22
F -0.22 -5.08 -0.81
F -1.74 -4.76 -2.30
C 3.03 0.29 -1.67
C 3.86 -0.48 -0.62
C 2.84 -0.05 0.45
N -0.75 2.72 0.66
C -1.53 3.09 1.72
C -2.40 4.03 1.26
C -2.07 4.18 -0.12
N -1.08 3.38 -0.48
H 1.69 2.40 -0.68
H 0.32 1.63 -1.44
H 0.18 -1.01 1.11
H -1.83 -0.51 -0.93
H -2.27 -0.52 1.94
H -3.45 -0.81 0.63
H -0.38 -3.37 0.89
H 3.38 1.31 -1.81
H 2.87 -0.17 -2.65
H 3.84 -1.55 -0.80
H 4.89 -0.16 -0.49
H 3.14 0.88 0.95
H 2.54 -0.77 1.20
H -1.38 2.64 2.69
H -3.15 4.55 1.81
H -2.52 4.83 -0.85

Rotational constants (GHz): 0.361, 0.157, 0.123